**Electron affinities of radicals (computed, isolated molecules, 298.15 K, ±2 kJ/mol)**

| radical | anion | electron affinity (kJ/mol) |
| --- | --- | --- |
| CP(C)[CH]C(=O)NCCCO | CP(C)[CH-]C(=O)NCCCO | 186 |
| CP(C)CC(=O)[N]CCCO | CP(C)CC(=O)[N-]CCCO | 313 |